Geometry and vibrations, calculated (isolated molecules, Å, at the energy minimum)

C#C[C@@]1(C#C[C@@H]2NCCO2)C[C@@H]2CCOC[C@@H]2C[C@@H]1OCC, C18H25NO3

47
C#C[C@@]1(C#C[C@@H]2NCCO2)C[C@@H]2CCOC[C@@H]2C[C@@H]1OCC
C -1.0188 -0.8974 -2.2930
H -1.3348 -0.2260 -3.0993
H -1.3287 4.7755 1.6782
H 3.6857 -2.3324 -1.1406
C 2.4707 2.3491 -0.1641
C 3.6346 -4.3329 -1.5372
C -0.0183 0.6743 1.7081
C -1.6975 -2.2386 -2.4029
C 1.0437 -0.7532 0.0257
C -0.7079 0.8682 -0.7292
H 1.7988 -3.8708 0.4105
H 0.0649 -1.0171 -2.3476
H -2.4620 1.2151 0.4288
H -1.7676 3.9636 3.7660
H 2.0607 -5.2973 -2.7328
H 0.2456 2.6544 2.5268
H -0.2839 1.3081 -1.6370
H 0.7740 0.3686 2.3905
H -1.2488 1.5375 4.0647
H -0.8146 -0.0694 1.7863
H -2.2660 2.3301 -0.9067
C 0.4971 0.5892 0.2570
C 1.4984 -1.8579 -0.1360
O -2.9854 3.6534 2.1326
O -1.3907 -0.3202 -1.0451
C -1.6713 1.9001 3.1246
H 2.5403 -3.6832 -3.3039
C -0.5599 2.0624 2.0830
H -0.2097 3.2510 0.3241
H -2.7769 -2.1280 -2.3152
C -1.7284 1.8210 -0.1055
H -1.4680 -2.6942 -3.3652
H 3.6604 -5.2421 -0.9362
H 3.2590 3.0406 -0.3303
H 4.5658 -4.2513 -2.0905
N 3.4493 -3.1865 -0.6485
H -2.3859 1.1487 2.7807
H -2.4402 4.4089 0.3470
C -1.0693 2.8147 0.8393
C -2.4294 3.1917 3.3502
H -3.2619 3.0479 4.0357
C 2.0210 -3.1917 -0.4161
C 2.3892 -4.3076 -2.4201
O 1.3810 -3.7265 -1.5955
H -1.3400 -2.9022 -1.6190
C 1.5793 1.5606 0.0294
C -1.9536 3.9919 1.2280

Harmonic vibrations (cm^-1): 10, 20, 31, 41, 50, 69, 88, 107, 118, 132, 151, 163, 167, 203, 222, 246, 250, 268, 286, 316, 343, 357, 390, 400, 420, 438, 482, 492, 505, 516, 570, 583, 600, 626, 639, 648, 649, 695, 702, 738, 788, 824, 852, 869, 874, 890, 900, 923, 924, 937, 945, 953, 980, 1009, 1014, 1023, 1051, 1066, 1069, 1070, 1080, 1096, 1125, 1130, 1142, 1149, 1163, 1175, 1180, 1192, 1196, 1210, 1224, 1235, 1245, 1260, 1273, 1286, 1300, 1307, 1309, 1327, 1336, 1348, 1359, 1360, 1370, 1371, 1377, 1378, 1391, 1392, 1401, 1407, 1416, 1432, 1446, 1480, 1484, 1489, 1489, 1497, 1503, 1504, 1506, 1511, 1527, 1534, 2165, 2319, 2969, 2976, 2995, 3021, 3025, 3028, 3031, 3038, 3044, 3045, 3049, 3051, 3063, 3065, 3078, 3090, 3097, 3098, 3102, 3107, 3127, 3139, 3142, 3461, 3508
Zero-point energy: 1067 kJ/mol
Entropy at 298.15 K (vibrations below 60 cm^-1 counted as 60): 640.7 J/(mol K)
Rotational constants (GHz): 0.596, 0.139, 0.128

C#C[C@@]1(C#C[C@@H]2NCCO2)C[C@@H]2CCOC[C@@H]2C[C@H]1OCC, C18H25NO3

47
C#C[C@@]1(C#C[C@@H]2NCCO2)C[C@@H]2CCOC[C@@H]2C[C@H]1OCC
H 3.2545 2.5247 -2.4330
N -2.8870 2.5028 -2.8499
H -2.3607 2.4108 -4.8892
H -0.5331 -3.0156 1.2392
H 1.3974 -2.8330 2.6365
C 1.0712 -0.8584 3.4152
H 3.8928 0.8937 -2.1711
C -1.1568 -0.9895 1.2613
C -1.5249 1.5696 -1.1087
H 2.7112 1.7125 -0.1383
C 1.7226 -1.4503 1.0446
C -1.9963 2.8068 -1.7526
C -0.6394 2.8765 -3.5783
H 2.4260 1.1220 -3.1245
C -0.4715 -1.7291 -1.0020
C 0.9518 -1.8985 2.2858
H -1.1503 -0.1200 1.9218
H -0.3886 3.6602 -4.2891
H -2.4681 3.4682 -1.0304
H 1.0271 0.5953 0.9554
H -1.3419 -3.6956 3.2863
H 1.2386 1.9663 -1.0912
C 2.1473 1.3645 -1.0115
O -0.8863 3.5053 -2.3184
C -1.2857 -2.6075 3.2182
C -1.9522 2.1318 -3.9222
C -0.4126 -0.6155 -0.0428
O 1.8176 -0.0086 -0.8437
H -0.5809 -3.4683 -2.4512
H 1.2185 0.1441 3.0161
C 2.9829 1.4838 -2.2618
H -2.1969 -1.2068 1.0158
H -1.7981 1.0555 -3.9026
H -3.3441 3.3702 -3.1039
O -0.0863 -0.7738 4.2300
C -0.6170 -2.0624 4.4762
H 1.8130 -2.2779 0.3383
H 2.7372 -1.1449 1.3113
C -0.5149 -2.1881 1.9520
C 1.0632 -0.2908 0.3133
C -0.5311 -2.6592 -1.7659
H -1.3286 -1.9574 5.2918
C -1.0333 0.5716 -0.6429
H -2.3101 -2.2369 3.1583
H 0.1973 2.1816 -3.4934
H 0.1846 -2.7306 4.8140
H 1.9416 -1.0992 4.0372

Harmonic vibrations (cm^-1): 18, 32, 43, 52, 63, 67, 84, 92, 104, 111, 118, 159, 182, 211, 231, 244, 251, 275, 287, 304, 317, 328, 371, 392, 420, 467, 475, 491, 506, 543, 559, 586, 627, 645, 652, 669, 676, 704, 720, 772, 796, 827, 841, 844, 867, 890, 911, 914, 932, 939, 950, 951, 977, 991, 1006, 1019, 1037, 1051, 1063, 1068, 1091, 1112, 1122, 1132, 1140, 1150, 1153, 1155, 1166, 1182, 1187, 1208, 1233, 1242, 1246, 1259, 1280, 1284, 1299, 1308, 1312, 1316, 1322, 1342, 1345, 1356, 1366, 1369, 1373, 1380, 1382, 1394, 1407, 1410, 1415, 1425, 1449, 1475, 1489, 1490, 1494, 1495, 1509, 1510, 1514, 1520, 1530, 1538, 2171, 2310, 2987, 2989, 2992, 3021, 3028, 3036, 3040, 3046, 3047, 3050, 3051, 3057, 3084, 3084, 3087, 3094, 3100, 3110, 3110, 3117, 3126, 3131, 3143, 3463, 3516
Zero-point energy: 1068 kJ/mol
Entropy at 298.15 K (vibrations below 60 cm^-1 counted as 60): 645.7 J/(mol K)
Rotational constants (GHz): 0.479, 0.164, 0.150

C#C[C@@]1(C#C[C@@H]2NCCO2)C[C@@H]2CCOC[C@H]2C[C@H]1OCC, C18H25NO3

47
C#C[C@@]1(C#C[C@@H]2NCCO2)C[C@@H]2CCOC[C@H]2C[C@H]1OCC
H -0.4206 -2.0302 4.2197
H -0.4927 2.4550 -4.0689
H 3.8589 -1.2425 4.6521
C -2.6281 2.6523 -3.9184
H 5.6354 -1.1831 3.0033
H -1.6178 -2.7072 3.1044
H 4.1146 0.6628 1.6275
H 0.3062 2.0575 -1.0215
H -3.8542 0.6817 -2.7346
H -1.3605 0.4231 -2.9789
H 2.8683 -2.3109 3.6290
C -1.2059 1.3208 -2.3672
H 3.7059 -2.1269 1.0290
C -3.6664 1.5736 -2.1195
O -3.6497 2.7270 -2.9394
H -2.7158 3.5568 -4.5163
C -0.0820 -2.2726 -2.2225
H -2.5547 -0.7287 -1.0350
C 0.1237 1.1775 -1.6447
C -0.6669 -2.1816 3.1694
H -3.1653 0.2588 0.2895
C 0.1395 -0.0663 -0.7257
C -2.3718 0.1804 -0.4564
H 0.9482 1.1011 -2.3547
O -1.0813 -1.1092 1.1000
H -2.2124 2.3003 -0.7557
H -4.5024 1.6978 -1.4325
C 1.3850 -0.1123 0.0492
N 4.3079 -1.4024 1.4031
H 0.2180 -0.3361 2.5159
H -2.8107 1.7875 -4.5704
H 0.1027 -2.8041 2.7155
H -1.5088 -0.2139 2.9105
C -2.3578 1.4008 -1.3673
H 5.0767 -2.8439 2.7388
C 3.5880 -1.4869 3.6270
C -1.0487 0.0303 0.2738
C 4.7785 -1.7992 2.7303
C 3.4935 -0.2335 1.6734
C 0.0225 -1.2901 -1.5328
C 2.3666 -0.1329 0.7487
H -0.8660 0.9272 0.8772
O 3.0053 -0.3314 3.0307
H -0.1688 -3.1482 -2.8162
C -0.7423 -0.8538 2.4584
H -1.0427 3.4411 -2.7116
C -1.2509 2.5345 -3.2862

Harmonic vibrations (cm^-1): 16, 25, 37, 40, 48, 65, 78, 93, 110, 126, 146, 169, 183, 224, 244, 246, 262, 268, 279, 298, 342, 361, 364, 386, 423, 428, 467, 490, 493, 518, 540, 569, 619, 631, 642, 647, 654, 662, 703, 711, 786, 827, 845, 857, 896, 900, 914, 918, 924, 946, 954, 968, 992, 999, 1013, 1030, 1056, 1068, 1071, 1097, 1103, 1121, 1124, 1137, 1143, 1157, 1162, 1172, 1176, 1190, 1192, 1205, 1224, 1231, 1240, 1259, 1265, 1285, 1298, 1311, 1313, 1326, 1330, 1342, 1354, 1358, 1362, 1378, 1379, 1385, 1390, 1390, 1406, 1408, 1411, 1425, 1450, 1481, 1486, 1489, 1490, 1493, 1501, 1503, 1507, 1510, 1531, 1534, 2172, 2318, 2967, 2978, 2991, 2993, 3006, 3008, 3017, 3026, 3033, 3036, 3044, 3049, 3062, 3063, 3076, 3084, 3090, 3096, 3106, 3108, 3125, 3129, 3138, 3462, 3511
Zero-point energy: 1066 kJ/mol
Entropy at 298.15 K (vibrations below 60 cm^-1 counted as 60): 643.9 J/(mol K)
Rotational constants (GHz): 0.580, 0.138, 0.126

C#C[C@@]1(C#Cc2ncccc2P(C)C)CCCC[C@@H]1N, C17H21N2P

41
C#C[C@@]1(C#Cc2ncccc2P(C)C)CCCC[C@@H]1N
C -1.5846 -0.2588 -3.7984
H 2.5970 1.8488 0.4481
C 3.1196 -1.2879 1.3899
H -2.7905 1.5511 -1.0190
H 1.4021 -1.5374 3.3641
H 1.0121 2.5150 2.8367
C 1.8381 -0.5794 1.5009
H -0.9584 -0.5569 1.6970
H 5.1182 -2.3538 1.2920
H 0.2499 0.6373 4.2355
H -4.5765 -1.1202 -1.0895
H 2.5761 0.6305 3.0957
H -1.1174 1.2826 3.3470
C -0.4246 -0.6404 2.6462
H 1.3473 0.6312 -5.2177
C -0.1753 0.7442 3.2330
N 2.9945 1.6749 1.3649
H -1.4455 1.1727 0.0784
C 0.8837 -1.3808 2.4147
H 0.7094 -2.3599 1.9697
C -3.8381 -0.9690 -1.8767
C 0.7855 -0.2575 -0.9411
C 1.2563 -0.4180 0.1611
C -1.1373 -0.3623 -2.4828
C 2.1004 0.8308 2.1312
C 0.2334 -0.1180 -2.2590
H -3.0961 0.7446 0.5373
C -0.6958 0.0938 -4.8045
H -2.6200 -0.4498 -4.0422
P -2.1966 -0.8370 -1.0662
C 0.7853 1.5561 2.3713
C 4.1852 -1.8498 1.3453
H 3.8762 1.2005 1.2120
H -3.8709 -1.8386 -2.5316
H 0.3275 1.7733 1.4010
N 1.0966 0.2413 -3.2207
H -4.1106 -0.0759 -2.4405
H -1.0209 0.1809 -5.8310
C -2.4047 0.8262 -0.3021
H -1.0576 -1.2270 3.3135
C 0.6271 0.3428 -4.4632

Harmonic vibrations (cm^-1): 22, 43, 47, 80, 83, 93, 102, 122, 136, 166, 188, 216, 224, 235, 253, 270, 284, 293, 307, 335, 346, 351, 380, 403, 412, 436, 475, 490, 508, 531, 546, 564, 591, 617, 646, 650, 654, 682, 707, 726, 785, 793, 804, 828, 847, 854, 880, 884, 905, 921, 932, 965, 967, 977, 998, 999, 1041, 1058, 1073, 1085, 1100, 1116, 1125, 1157, 1170, 1190, 1222, 1236, 1259, 1266, 1292, 1301, 1310, 1319, 1328, 1346, 1371, 1373, 1390, 1393, 1426, 1440, 1466, 1468, 1470, 1480, 1483, 1486, 1489, 1495, 1506, 1592, 1610, 1667, 2169, 2290, 3019, 3024, 3026, 3029, 3036, 3039, 3045, 3075, 3090, 3094, 3100, 3114, 3116, 3126, 3135, 3176, 3195, 3210, 3461, 3480, 3565
Zero-point energy: 896 kJ/mol
Entropy at 298.15 K (vibrations below 60 cm^-1 counted as 60): 613.4 J/(mol K)
Rotational constants (GHz): 0.471, 0.215, 0.174

C#C[C@@]1(C#Cc2ncncc2C)C[C@@H]2CC[C@@H]2CCO1, C17H18N2O

38
C#C[C@@]1(C#Cc2ncncc2C)C[C@@H]2CC[C@@H]2CCO1
C -0.8352 0.4411 -3.2463
C -0.1405 0.0084 1.0694
H 2.2546 -2.4003 -2.5548
H 1.1895 -0.2815 -1.2408
C 0.4113 2.0375 3.8937
O -1.2135 0.7022 -0.8355
N 1.9621 1.7218 5.6976
H -0.3576 3.1514 2.2337
C 1.0036 2.4226 5.0895
H -1.3012 0.8173 -4.1600
H -0.0138 1.1217 -3.0116
C 0.8934 0.8407 3.3484
H 1.2112 -1.3419 -5.1169
C -1.7312 -1.4580 0.0409
H 0.6904 3.3378 5.5787
H 3.1076 0.0177 5.5598
H 1.0038 -1.7806 -0.3407
C 1.1114 -1.1490 -4.0512
H 1.1082 -3.2938 -3.5674
H -0.6357 -2.6147 -2.0013
C 2.3324 0.6003 5.0809
H -0.8948 3.7266 3.8195
H -1.5719 2.2503 3.1162
C -0.6635 2.8404 3.2319
H 1.7485 -0.3048 -3.7869
C -0.3143 -0.9650 -3.4846
C -2.5945 -2.2748 0.2391
N 1.8545 0.1164 3.9379
C -1.8390 0.5296 -2.1060
C 0.3570 0.3548 2.1130
H -2.4986 -0.3438 -2.0848
C -0.6730 -0.4593 -0.2194
C 0.0867 -1.8445 -2.2673
H -1.0318 -1.5233 -4.0891
C 0.4918 -1.0914 -1.0153
H -3.3554 -2.9909 0.4286
C 1.3060 -2.3381 -3.0861
H -2.4587 1.4172 -2.2128

Harmonic vibrations (cm^-1): 8, 30, 32, 71, 98, 101, 116, 117, 129, 174, 202, 204, 263, 267, 295, 319, 329, 353, 373, 398, 424, 458, 476, 525, 539, 540, 576, 595, 601, 631, 636, 649, 676, 720, 744, 759, 793, 813, 869, 884, 887, 930, 936, 956, 959, 998, 1002, 1014, 1021, 1029, 1050, 1069, 1095, 1102, 1130, 1139, 1154, 1158, 1185, 1196, 1220, 1225, 1232, 1255, 1267, 1278, 1284, 1299, 1313, 1319, 1325, 1349, 1363, 1398, 1407, 1410, 1424, 1434, 1465, 1471, 1484, 1488, 1489, 1503, 1504, 1507, 1585, 1621, 2167, 2307, 3023, 3031, 3040, 3044, 3045, 3057, 3063, 3078, 3080, 3095, 3108, 3112, 3114, 3127, 3132, 3162, 3194, 3460
Zero-point energy: 820 kJ/mol
Entropy at 298.15 K (vibrations below 60 cm^-1 counted as 60): 579.1 J/(mol K)
Rotational constants (GHz): 0.728, 0.153, 0.146

C#C[C@@]1(C#Cc2ncncc2C)C[C@@H]2CC[C@H]2CCO1, C17H18N2O

38
C#C[C@@]1(C#Cc2ncncc2C)C[C@@H]2CC[C@H]2CCO1
N 3.9863 3.4269 3.4920
C 3.5581 1.5268 2.0905
H -1.1419 -3.7652 -0.8480
H -4.4756 -2.8500 0.0124
C 3.9782 0.2021 1.5362
C 0.0182 1.2396 -3.2853
H 3.2427 -0.5676 1.7673
C 2.3459 2.1339 1.7389
H -1.5938 0.1880 0.7676
H -2.1478 -2.0989 0.4590
H -1.9595 -3.2642 -2.3205
C -4.0506 -0.6653 -0.4554
C -2.5936 -0.5702 -0.9592
C 4.3390 2.2431 2.9883
C -1.4718 -2.8937 -1.4146
H -4.1065 -0.4364 0.6092
H -1.8798 1.4218 -0.4620
C -2.4349 -2.0584 -0.5943
H 2.5092 4.8595 3.4751
C -0.0488 0.7443 -2.1891
C 0.7567 0.8670 0.0575
C 1.4581 1.4774 0.8273
C -3.9692 -2.1926 -0.6908
H 5.2920 1.8436 3.3157
H 4.9398 -0.0966 1.9487
C -1.6135 0.3748 -0.3079
H -0.5276 -1.4501 -2.7160
H 4.0621 0.2461 0.4508
H -4.2738 -2.4473 -1.7064
C -0.1751 0.1646 -0.8359
H 0.0941 1.6803 -4.2486
H -2.5966 -0.4461 -2.0464
H 0.5646 -2.6952 -2.1277
N 1.9662 3.3216 2.2298
C -0.2713 -2.0560 -1.8472
H -4.8125 -0.0990 -0.9859
C 2.8118 3.9001 3.0779
O 0.2212 -1.2087 -0.8030

Harmonic vibrations (cm^-1): 8, 30, 32, 72, 98, 104, 117, 120, 145, 172, 202, 217, 248, 272, 315, 321, 327, 337, 370, 407, 424, 450, 476, 496, 538, 557, 580, 594, 604, 629, 642, 651, 676, 712, 754, 766, 793, 826, 857, 872, 882, 935, 936, 940, 951, 978, 1002, 1019, 1031, 1055, 1069, 1073, 1092, 1103, 1135, 1138, 1144, 1161, 1178, 1196, 1218, 1222, 1238, 1250, 1264, 1270, 1290, 1302, 1311, 1316, 1323, 1339, 1368, 1394, 1411, 1423, 1424, 1434, 1465, 1480, 1488, 1488, 1494, 1503, 1510, 1516, 1586, 1621, 2167, 2306, 3028, 3030, 3041, 3044, 3046, 3057, 3058, 3059, 3080, 3097, 3110, 3113, 3116, 3128, 3132, 3162, 3194, 3459
Zero-point energy: 821 kJ/mol
Entropy at 298.15 K (vibrations below 60 cm^-1 counted as 60): 577.3 J/(mol K)
Rotational constants (GHz): 0.734, 0.150, 0.146